## Calculated enthalpies of homolysis (gas phase, 298.15 K, from a machine-learned potential, ±1.9 kJ/mol)

### CC(C)C=CCC#N

bond: radicals formed; enthalpy of homolysis (kJ/mol)
C-C: methyl radical ([CH3]) + C[CH]C=CCC#N; 314
C-C: isopropyl radical (C[CH]C) + [CH]=CCC#N; 422
C-C: [CH]=CC(C)C + [CH2]C#N; 395
C-C: [CH2]C=CC(C)C + [C]#N; 445
C-H: [CH2]C(C)C=CCC#N + hydrogen atom ([H]); 429
C-H: C[C](C)C=CCC#N + hydrogen atom ([H]); 349
C-H: CC(C)[C]=CCC#N + hydrogen atom ([H]); 457
C-H: CC(C)C=[C]CC#N + hydrogen atom ([H]); 462
C-H: CC(C)C=C[CH]C#N + hydrogen atom ([H]); 339

### CC(C)C=CCCl

C-C: methyl radical ([CH3]) + C[CH]C=CCCl; 311
C-C: isopropyl radical (C[CH]C) + [CH]=CCCl; 420
C-C: [CH]=CC(C)C + [CH2]Cl; 417
C-Cl: [CH2]C=CC(C)C + chlorine atom ([Cl]); 293
C-H: [CH2]C(C)C=CCCl + hydrogen atom ([H]); 427
C-H: C[C](C)C=CCCl + hydrogen atom ([H]); 345
C-H: CC(C)[C]=CCCl + hydrogen atom ([H]); 455
C-H: CC(C)C=[C]CCl + hydrogen atom ([H]); 455
C-H: CC(C)C=C[CH]Cl + hydrogen atom ([H]); 353

### CC(C)C=CCO

C-C: methyl radical ([CH3]) + C[CH]C=CCO; 312
C-C: isopropyl radical (C[CH]C) + [CH]=CCO; 417
C-C: [CH]=CC(C)C + [CH2]O; 409
C-O: [CH2]C=CC(C)C + hydroxyl radical ([OH]); 333
C-H: [CH2]C(C)C=CCO + hydrogen atom ([H]); 427
C-H: C[C](C)C=CCO + hydrogen atom ([H]); 347
C-H: CC(C)[C]=CCO + hydrogen atom ([H]); 454
C-H: CC(C)C=[C]CO + hydrogen atom ([H]); 459
C-H: CC(C)C=C[CH]O + hydrogen atom ([H]); 340
O-H: CC(C)C=CC[O] + hydrogen atom ([H]); 442

### CC(C)C=CCl

C-C: methyl radical ([CH3]) + C[CH]C=CCl; 310
C-C: isopropyl radical (C[CH]C) + [CH]=CCl; 421
C-Cl: [CH]=CC(C)C + chlorine atom ([Cl]); 399
C-H: [CH2]C(C)C=CCl + hydrogen atom ([H]); 427
C-H: C[C](C)C=CCl + hydrogen atom ([H]); 346
C-H: CC(C)[C]=CCl + hydrogen atom ([H]); 454
C-H: CC(C)C=[C]Cl + hydrogen atom ([H]); 456

### CC(C)C=CN(C)C

C-C: methyl radical ([CH3]) + C[CH]C=CN(C)C; 304
C-C: isopropyl radical (C[CH]C) + [CH]=CN(C)C; 416
C-N: [CH]=CC(C)C + C[N]C; 397
C-N: C[N]C=CC(C)C + methyl radical ([CH3]); 280
C-H: [CH2]C(C)C=CN(C)C + hydrogen atom ([H]); 426
C-H: C[C](C)C=CN(C)C + hydrogen atom ([H]); 343
C-H: CC(C)[C]=CN(C)C + hydrogen atom ([H]); 459
C-H: CC(C)C=[C]N(C)C + hydrogen atom ([H]); 446
C-H: [CH2]N(C)C=CC(C)C + hydrogen atom ([H]); 380

### CC(C)C=CS

C-C: methyl radical ([CH3]) + C[CH]C=CS; 303
C-C: isopropyl radical (C[CH]C) + [CH]=CS; 416
C-S: [CH]=CC(C)C + sulfanyl radical ([SH]); 363
C-H: [CH2]C(C)C=CS + hydrogen atom ([H]); 427
C-H: C[C](C)C=CS + hydrogen atom ([H]); 339
C-H: CC(C)[C]=CS + hydrogen atom ([H]); 453
C-H: CC(C)C=[C]S + hydrogen atom ([H]); 438
S-H: CC(C)C=C[S] + hydrogen atom ([H]); 333

### CC(C)C=Cc1ccc(N)cc1

C-C: methyl radical ([CH3]) + C[CH]C=Cc1ccc(N)cc1; 289
C-C: isopropyl radical (C[CH]C) + [CH]=Cc1ccc(N)cc1; 415
C-C: [CH]=CC(C)C + Nc1cc[c]cc1; 491
C-N: CC(C)C=Cc1cc[c]cc1 + amino radical ([NH2]); 436
C-H: [CH2]C(C)C=Cc1ccc(N)cc1 + hydrogen atom ([H]); 426
C-H: C[C](C)C=Cc1ccc(N)cc1 + hydrogen atom ([H]); 328
C-H: CC(C)[C]=Cc1ccc(N)cc1 + hydrogen atom ([H]); 452
C-H: CC(C)C=[C]c1ccc(N)cc1 + hydrogen atom ([H]); 431
C-H: CC(C)C=Cc1[c]cc(N)cc1 + hydrogen atom ([H]); 470
C-H: CC(C)C=Cc1c[c]c(N)cc1 + hydrogen atom ([H]); 473
N-H: CC(C)C=Cc1ccc([NH])cc1 + hydrogen atom ([H]); 369

### CC(C)C=Cc1ccco1

C-C: methyl radical ([CH3]) + C[CH]C=Cc1ccco1; 285
C-C: isopropyl radical (C[CH]C) + [CH]=Cc1ccco1; 424
C-C: [CH]=CC(C)C + [c]1ccco1; 531
C-H: [CH2]C(C)C=Cc1ccco1 + hydrogen atom ([H]); 427
C-H: C[C](C)C=Cc1ccco1 + hydrogen atom ([H]); 323
C-H: CC(C)[C]=Cc1ccco1 + hydrogen atom ([H]); 460
C-H: CC(C)C=[C]c1ccco1 + hydrogen atom ([H]); 438
C-H: CC(C)C=Cc1[c]cco1 + hydrogen atom ([H]); 502
C-H: CC(C)C=Cc1c[c]co1 + hydrogen atom ([H]); 501
C-H: CC(C)C=Cc1cc[c]o1 + hydrogen atom ([H]); 501